# Conformers (computed, isolated molecules, atoms numbered as in the SMILES, hydrogens last, machine-learned potential, ±0.004 eV)

## N#CC/C(=C\C1CCC1)C1CC1

conformer	shape	energy above the lowest (eV)
1	C2-C3-C4-C5 120°; C4-C5-C6-C7 131°; C3-C4-C10-C11 -151°	0.000
2	C2-C3-C4-C5 108°; C4-C5-C6-C7 -179°; C3-C4-C10-C11 -84°	0.029
3	C2-C3-C4-C5 114°; C4-C5-C6-C7 -169°; C3-C4-C10-C11 -82°	0.066
4	C2-C3-C4-C5 -107°; C4-C5-C6-C7 75°; C3-C4-C10-C11 -83°	0.066

## N#CC/C(=C/C=O)C1CC1

conformer	shape	energy above the lowest (eV)
1	C2-C3-C4-C5 -11°; C4-C5-C6-O7 -4°; C3-C4-C8-C9 -51°	0.000
2	C2-C3-C4-C5 129°; C4-C5-C6-O7 -176°; C3-C4-C8-C9 -131°	0.025
3	C2-C3-C4-C5 -113°; C4-C5-C6-O7 -178°; C3-C4-C8-C9 -140°	0.048
4	C2-C3-C4-C5 -118°; C4-C5-C6-O7 -3°; C3-C4-C8-C9 7°	0.049
5	C2-C3-C4-C5 123°; C4-C5-C6-O7 -180°; C3-C4-C8-C9 -143°	0.103

## N#CC/C(=C/CCO)C1CC1

conformer	shape	energy above the lowest (eV)
1	C2-C3-C4-C5 -121°; C4-C5-C6-C7 117°; C5-C6-C7-O8 -62°; C6-C7-O8-H19 58°; C3-C4-C9-C10 63°	0.000
2	C2-C3-C4-C5 -119°; C4-C5-C6-C7 -105°; C5-C6-C7-O8 65°; C6-C7-O8-H19 -58°; C3-C4-C9-C10 56°	0.012
3	C2-C3-C4-C5 119°; C4-C5-C6-C7 130°; C5-C6-C7-O8 64°; C6-C7-O8-H19 -175°; C3-C4-C9-C10 -134°	0.030
4	C2-C3-C4-C5 121°; C4-C5-C6-C7 -118°; C5-C6-C7-O8 -61°; C6-C7-O8-H19 178°; C3-C4-C9-C10 -131°	0.038
5	C2-C3-C4-C5 121°; C4-C5-C6-C7 -114°; C5-C6-C7-O8 -177°; C6-C7-O8-H19 179°; C3-C4-C9-C10 -133°	0.048

## N#CC/C(=C/CN)C1CC1

conformer	shape	energy above the lowest (eV)
1	C2-C3-C4-C5 120°; C4-C5-C6-N7 -123°; C5-C6-N7-H16 67°; C3-C4-C8-C9 -61°	0.000
2	C2-C3-C4-C5 -121°; C4-C5-C6-N7 -137°; C5-C6-N7-H16 67°; C3-C4-C8-C9 64°	0.006
3	C2-C3-C4-C5 119°; C4-C5-C6-N7 123°; C5-C6-N7-H16 -57°; C3-C4-C8-C9 -133°	0.011
4	C2-C3-C4-C5 121°; C4-C5-C6-N7 -117°; C5-C6-N7-H16 -63°; C3-C4-C8-C9 -130°	0.013
5	C2-C3-C4-C5 -109°; C4-C5-C6-N7 -117°; C5-C6-N7-H16 55°; C3-C4-C8-C9 -63°	0.030